Electron affinities of radicals, computed (isolated molecules, 298.15 K, ±0.5 kcal/mol):

radical: anion, electron affinity (kcal/mol)
[C]#CCN(C)C(=O)CF: [C-]#CCN(C)C(=O)CF, 80.5
C#CCN(C)C(=O)[CH]F: C#CCN(C)C(=O)[CH-]F, 38.7